Conformers of NN[C@H]1S[C@H](CC(=O)C2NCCCN2)[C@@H]2CCC[C@@H]2[C@H]1F, calculated (gas phase, atoms numbered as in the SMILES, hydrogens last, machine-learned potential, ±0.1 kcal/mol)

conformer: shape | relative energy (kcal/mol)
1: H22-N1-N2-C3 -80°; N1-N2-C3-S4 64°; S4-C5-C6-C7 66°; C5-C6-C7-O8 -123°; C6-C7-C9-N10 -91°; N2 on C3 axial; C6 on C5 equatorial; C16 on C15 axial; C18 on C19 equatorial; F21 on C20 equatorial; C7 on C9 axial; hydrogen bond N1-H···N10 2.26 Å | 0.00
2: H22-N1-N2-C3 -79°; N1-N2-C3-S4 72°; S4-C5-C6-C7 -55°; C5-C6-C7-O8 69°; C6-C7-C9-N10 -128°; N2 on C3 axial; C6 on C5 equatorial; C16 on C15 axial; C18 on C19 equatorial; F21 on C20 equatorial; C7 on C9 equatorial | 1.46
3: H22-N1-N2-C3 -86°; N1-N2-C3-S4 163°; S4-C5-C6-C7 57°; C5-C6-C7-O8 -100°; C6-C7-C9-N10 -47°; N2 on C3 axial; C6 on C5 equatorial; C16 on C15 axial; C18 on C19 equatorial; F21 on C20 equatorial; C7 on C9 axial | 2.18
4: H22-N1-N2-C3 -87°; N1-N2-C3-S4 164°; S4-C5-C6-C7 179°; C5-C6-C7-O8 115°; C6-C7-C9-N10 -37°; N2 on C3 axial; C6 on C5 equatorial; C16 on C15 axial; C18 on C19 equatorial; F21 on C20 equatorial; C7 on C9 axial | 2.19
5: H22-N1-N2-C3 -88°; N1-N2-C3-S4 165°; S4-C5-C6-C7 74°; C5-C6-C7-O8 34°; C6-C7-C9-N10 -166°; N2 on C3 axial; C6 on C5 equatorial; C16 on C15 axial; C18 on C19 equatorial; F21 on C20 equatorial; C7 on C9 equatorial | 2.30